## Conformers of COC(=O)/C=C/C=C/C=C\C(C)C (computed, isolated molecules, atoms numbered as in the SMILES, hydrogens last, ±0.1 kcal/mol)

conformer	shape	energy above the lowest (kcal/mol)
1	C1-O2-C3-O4 0°; O2-C3-C5-C6 180°; C5-C6-C7-C8 180°; C7-C8-C9-C10 -180°; C9-C10-C11-C12 -119°	0.00
2	C1-O2-C3-O4 0°; O2-C3-C5-C6 0°; C5-C6-C7-C8 -180°; C7-C8-C9-C10 180°; C9-C10-C11-C12 -119°	0.66
3	C1-O2-C3-O4 0°; O2-C3-C5-C6 180°; C5-C6-C7-C8 179°; C7-C8-C9-C10 179°; C9-C10-C11-C12 64°	3.02
4	C1-O2-C3-O4 0°; O2-C3-C5-C6 -179°; C5-C6-C7-C8 23°; C7-C8-C9-C10 -180°; C9-C10-C11-C12 -120°	3.24
5	C1-O2-C3-O4 0°; O2-C3-C5-C6 0°; C5-C6-C7-C8 180°; C7-C8-C9-C10 -180°; C9-C10-C11-C12 63°	3.67